## Conformers, computed (gas phase, atoms numbered as in the SMILES, hydrogens last, from a machine-learned potential, ±0.4 kJ/mol)

### CC(=O)Oc1ccc(C(C)=O)nn1

conformer: shape, energy above the lowest (kJ/mol)
- 1: C1-C2-O4-C5 -180°; C2-O4-C5-C6 -58°; C7-C8-C9-C10 179°, 0.0
- 2: C1-C2-O4-C5 33°; C2-O4-C5-C6 -152°; C7-C8-C9-C10 -178°, 11.7
- 3: C1-C2-O4-C5 -179°; C2-O4-C5-C6 -53°; C7-C8-C9-C10 10°, 29.7

### CC(=O)Oc1ccc(C(C)C)nn1

- 1: C1-C2-O4-C5 -179°; C2-O4-C5-C6 -63°; C7-C8-C9-C10 114°, 0.0
- 2: C1-C2-O4-C5 -177°; C2-O4-C5-C6 -58°; C7-C8-C9-C10 -59°, 0.1
- 3: C1-C2-O4-C5 25°; C2-O4-C5-C6 -143°; C7-C8-C9-C10 115°, 11.6
- 4: C1-C2-O4-C5 25°; C2-O4-C5-C6 -144°; C7-C8-C9-C10 -65°, 11.7
- 5: C1-C2-O4-C5 -22°; C2-O4-C5-C6 140°; C7-C8-C9-C10 -93°, 13.0